Heats of reaction, calculated (isolated molecules, 298.15 K, machine-learned potential, ±0.7 kcal/mol)

reaction	type	heat of reaction (kcal/mol)	ΔG (kcal/mol)	log10 K
CN(C)CC(=O)N(C)CC1CC1 + C → CCN(C)C + CN(C=O)CC1CC1	exchange of groups with methane	5.9	3.3	-2.4
CN(C)CC(=O)N(C)CC1CC1 + C → CC(=O)N(C)CC1CC1 + CN(C)C	exchange of groups with methane	3.0	1.1	-0.8
CN(C)CC(=O)N(C)CC1CC1 + [H][H] → CCCCN(C)C(=O)CN(C)C	opening of the three-membered ring with hydrogen	-35.9	-28.5	20.9
CN(C)CC(=O)N(C)CC1CC1 + [H][H] → CC(C)CN(C)C(=O)CN(C)C	opening of the three-membered ring with hydrogen	-38.0	-30.2	22.1
CN(C)CC(=O)N(C)CC=O + C#N → CN(C)CC(=O)N(C)CC(O)C#N	addition of hydrogen cyanide to the carbonyl group	-16.9	-5.3	3.9
CN(C)CC(=O)N(C)CC=O + [H][H] → CN(C)CC(=O)N(C)CCO	hydrogenation of the C=O bond	-20.7	-11.4	8.4
CN(C)CC(=O)N(C)CC=O + O → CN(C)CC(=O)N(C)CC(O)O	hydration of the carbonyl group	-11.7	0.2	-0.1
CN(C)CC(=O)N(C)CC=O + CN → CN=CCN(C)C(=O)CN(C)C + O	imine formation with methylamine	-4.3	-3.6	2.6
CN(C)CC(=O)N(C)CCC(=O)O + ClCl → CN(CCC(=O)O)C(=O)C(Cl)N(C)C + Cl	chlorination of a saturated carbon	-31.4	-30.5	22.3
CN(C)CC(=O)N(C)CCC(=O)O + C → CCN(C)C + CN(C=O)CCC(=O)O	exchange of groups with methane	5.7	3.4	-2.5
CN(C)CC(=O)N(C)CCC(=O)O + O → CN(C)CC(=O)O + CNCCC(=O)O	hydrolysis of the C(=O)-N bond	5.3	4.3	-3.2
CN(C)CC(=O)N(C)CCC(=O)O + CN → CNC(=O)CCN(C)C(=O)CN(C)C + O	condensation of the acid with methylamine	-6.8	-6.0	4.4
CN(C)CC(=O)N(C)CCN + C → CCN(C)C(=O)CN(C)C + CN	exchange of groups with methane	4.9	2.6	-1.9
CN(C)CC(=O)N(C)CCN + O → CN(C)CC(=O)O + CNCCN	hydrolysis of the C(=O)-N bond	5.6	4.5	-3.3
CN(C)CC(=O)N(C)CCN + ClCl → CN(C)CC(=O)N(C)C(Cl)CN + Cl	chlorination of a saturated carbon	-32.6	-31.6	23.1
CN(C)CC(=O)N(C)CCN + ClCl → CN(CCl)CC(=O)N(C)CCN + Cl	chlorination of a saturated carbon	-33.7	-32.5	23.8